# Computed electron affinities of radicals (gas phase, 298.15 K, machine-learned potential, ±2 kJ/mol)

| radical | anion | electron affinity (kJ/mol) |
| --- | --- | --- |
| CC(=O)C1CCN[N]1 | CC(=O)C1CCN[N-]1 | 51 |
| CC(=O)C1CC[N]N1 | CC(=O)C1CC[N-]N1 | 53 |
| CC(=O)[C]1CNC(N)N1 | CC(=O)[C-]1CNC(N)N1 | 111 |
| CC(=O)[C]1CCNN1 | CC(=O)[C-]1CCNN1 | 121 |
| CC(=O)C1CNC(N)[N]1 | CC(=O)C1CNC(N)[N-]1 | 150 |
| CC(=O)C1C[N]C(N)N1 | CC(=O)C1C[N-]C(N)N1 | 152 |
| CC(=O)[C]1CCSCC1 | CC(=O)[C-]1CCSCC1 | 168 |
| CC(=O)C1CNC([NH])N1 | CC(=O)C1CNC([NH-])N1 | 169 |
| CC(=O)[CH]n1cccn1 | CC(=O)[CH-]n1cccn1 | 191 |
| CC(=O)[C]1CSCSC1 | CC(=O)[C-]1CSCSC1 | 198 |
| [CH2]C(=O)C1CCSCC1 | [CH2-]C(=O)C1CCSCC1 | 199 |
| [CH2]C(=O)C1CCNN1 | [CH2-]C(=O)C1CCNN1 | 210 |
| [CH2]C(=O)C1CCSC1 | [CH2-]C(=O)C1CCSC1 | 211 |
| [CH2]C(=O)Cn1cccn1 | [CH2-]C(=O)Cn1cccn1 | 212 |
| [CH2]C(=O)C1CNC(N)N1 | [CH2-]C(=O)C1CNC(N)N1 | 213 |
| [CH2]C(=O)C1SCCCS1 | [CH2-]C(=O)C1SCCCS1 | 219 |
| [CH2]C(=O)C1CSCSC1 | [CH2-]C(=O)C1CSCSC1 | 224 |
| [CH2]C(=O)Cc1nnno1 | [CH2-]C(=O)Cc1nnno1 | 245 |
| CC(=O)[CH]c1nnno1 | CC(=O)[CH-]c1nnno1 | 314 |